# Computed reaction enthalpies from bond strengths (gas phase, 298.15 K, bond dissociation enthalpies in kJ/mol, ±2 kJ/mol)

O=S(=O)(CCl)NCF + O (water) -> OCF + NS(=O)(=O)CCl; broken C-N in O=S(=O)(CCl)NCF 406.5, O-H in O (water) 496.4; formed C-O in OCF 431.5, N-H in NS(=O)(=O)CCl 450.4; ΔH 902.9 - 881.9 = 21.0 kJ/mol

FCC1CCN=N1 + S (hydrogen sulfide) -> SC1CCN=N1 + CF (fluoromethane); broken C-C in FCC1CCN=N1 326.6, S-H in S (hydrogen sulfide) 380.5; formed C-S in SC1CCN=N1 250.2, C-H in CF (fluoromethane) 422.7; ΔH 707.1 - 672.9 = 34.2 kJ/mol

CCC1CCCC(N)N1 + [H][H] (hydrogen) -> N (ammonia) + CCC1CCCCN1; broken N-C in CCC1CCCC(N)N1 347.7, H-H in [H][H] (hydrogen) 435.4; formed N-H in N (ammonia) 448.6, C-H in CCC1CCCCN1 384.5; ΔH 783.1 - 833.1 = -50.0 kJ/mol